Relaxed molecules, computed positions (Å). Atoms in the order of the SMILES, hydrogens last

26
C10H14OSi
C 2.644 0.809 0.890
C 1.939 0.692 -0.433
O 1.532 1.668 -1.031
C 1.724 -0.702 -0.970
C 0.884 -0.734 -2.242
Si -0.839 0.014 -2.061
C -1.368 0.013 -0.268
C -1.214 1.138 0.552
C -1.570 1.100 1.897
C -2.089 -0.067 2.448
C -2.253 -1.195 1.651
C -1.897 -1.151 0.307
H 2.949 1.837 1.061
H 3.505 0.143 0.939
H 1.948 0.507 1.674
H 1.260 -1.290 -0.172
H 2.711 -1.146 -1.127
H 1.404 -0.196 -3.038
H 0.779 -1.768 -2.574
H -1.788 -0.851 -2.801
H -0.923 1.378 -2.612
H -0.808 2.050 0.136
H -1.449 1.982 2.511
H -2.369 -0.095 3.493
H -2.664 -2.101 2.072
H -2.043 -2.033 -0.305

Bonds of each atom but hydrogen, with their lengths:
C1: C2 1.504, H13 1.086, H14 1.090, H15 1.091
C2: C1 1.504, O3 1.215, C4 1.509
O3: C2 1.215
C4: C2 1.509, C5 1.525, H16 1.094, H17 1.094
C5: C4 1.525, Si6 1.887, H18 1.092, H19 1.091
Si6: C5 1.887, C7 1.869, H20 1.482, H21 1.473
C7: Si6 1.869, C8 1.401, C12 1.402
C8: C7 1.401, C9 1.392, H22 1.081
C9: C8 1.392, C10 1.391, H23 1.081
C10: C9 1.391, C11 1.391, H24 1.082
C11: C10 1.391, C12 1.391, H25 1.080
C12: C7 1.402, C11 1.391, H26 1.083

Double bond: C2=O3
Aromatic bonds: C7:C8, C7:C12, C8:C9, C9:C10, C10:C11, C11:C12

SMILES: CC(=O)CC[SiH2]c1ccccc1

---

30
C13H13FO3
C -1.764 1.794 -0.057
O -1.319 0.469 -0.303
C -0.089 0.146 0.301
O -0.125 0.349 1.688
C 0.145 -1.336 -0.037
C -0.956 -2.223 0.412
C -1.851 -3.006 -0.236
C -2.686 -3.596 0.769
C -2.239 -3.125 1.955
O -1.179 -2.288 1.764
C 1.043 0.990 -0.256
C 1.095 1.233 -1.628
C 2.132 1.971 -2.181
C 3.116 2.458 -1.339
F 4.123 3.175 -1.866
C 3.096 2.235 0.024
C 2.050 1.493 0.563
H -1.083 2.529 -0.490
H -2.737 1.877 -0.532
H -1.859 1.982 1.012
H -0.666 -0.351 2.070
H 0.243 -1.434 -1.117
H 1.091 -1.630 0.418
H -1.914 -3.138 -1.301
H -3.506 -4.276 0.625
H -2.538 -3.279 2.975
H 0.304 0.855 -2.262
H 2.183 2.175 -3.241
H 3.883 2.637 0.644
H 2.007 1.310 1.626

Bonds of each atom but hydrogen, with their lengths:
C1: O2 1.419, H18 1.092, H19 1.086, H20 1.090
O2: C1 1.419, C3 1.408
C3: O2 1.408, O4 1.402, C5 1.538, C11 1.518
O4: C3 1.402, H21 0.964
C5: C3 1.538, C6 1.483, H22 1.089, H23 1.090
C6: C5 1.483, C7 1.354, O10 1.372
C7: C6 1.354, C8 1.434, H24 1.075
C8: C7 1.434, C9 1.352, H25 1.075
C9: C8 1.352, O10 1.364, H26 1.074
O10: C6 1.372, C9 1.364
C11: C3 1.518, C12 1.394, C17 1.392
C12: C11 1.394, C13 1.388, H27 1.082
C13: C12 1.388, C14 1.384, H28 1.081
C14: C13 1.384, F15 1.344, C16 1.381
F15: C14 1.344
C16: C14 1.381, C17 1.391, H29 1.080
C17: C11 1.392, C16 1.391, H30 1.079

Aromatic bonds: C6:C7, C6:O10, C7:C8, C8:C9, C9:O10, C11:C12, C11:C17, C12:C13, C13:C14, C14:C16, C16:C17

SMILES: CO[C@@](O)(Cc1ccco1)c1ccc(F)cc1

---

23
C12H9NO
C 3.428 0.425 2.893
C 2.315 0.886 2.817
C 1.015 1.449 2.714
C -0.060 0.748 2.330
O 0.005 -0.580 2.081
C -1.023 -1.068 1.240
C -0.823 -0.682 -0.204
C 0.429 -0.290 -0.671
C 0.606 0.033 -2.009
C -0.472 -0.040 -2.891
C -0.293 0.296 -4.273
N -0.151 0.568 -5.390
C -1.730 -0.433 -2.429
C -1.899 -0.746 -1.089
H 4.403 0.012 2.968
H 0.880 2.493 2.952
H -1.035 1.210 2.228
H -0.997 -2.152 1.347
H -1.998 -0.716 1.590
H 1.262 -0.233 0.015
H 1.574 0.343 -2.375
H -2.562 -0.481 -3.115
H -2.875 -1.042 -0.729

Bonds of each atom but hydrogen, with their lengths:
C1: C2 1.207, H15 1.062
C2: C1 1.207, C3 1.420
C3: C2 1.420, C4 1.340, H16 1.079
C4: C3 1.340, O5 1.353, H17 1.084
O5: C4 1.353, C6 1.415
C6: O5 1.415, C7 1.508, H18 1.090, H19 1.094
C7: C6 1.508, C8 1.393, C14 1.395
C8: C7 1.393, C9 1.388, H20 1.081
C9: C8 1.388, C10 1.395, H21 1.080
C10: C9 1.395, C11 1.433, C13 1.397
C11: C10 1.433, N12 1.158
N12: C11 1.158
C13: C10 1.397, C14 1.386, H22 1.079
C14: C7 1.395, C13 1.386, H23 1.082

Double bond: C3=C4
Triple bonds: C1#C2, C11#N12
Aromatic bonds: C7:C8, C7:C14, C8:C9, C9:C10, C10:C13, C13:C14

SMILES: C#C/C=C\OCc1ccc(C#N)cc1

---

29
C9H13O6P
C -4.544 2.349 0.227
O -4.019 1.250 -0.492
C -2.720 0.927 -0.259
C -1.886 1.605 0.623
C -0.565 1.180 0.775
C -0.073 0.092 0.071
C 1.327 -0.391 0.311
C 1.327 -1.550 1.299
O 2.616 -2.121 1.482
O 1.893 -0.822 -0.939
P 3.464 -1.012 -1.052
O 4.197 -0.211 -0.071
O 3.771 -0.713 -2.563
O 3.710 -2.561 -1.053
C -0.922 -0.578 -0.814
C -2.230 -0.165 -0.982
H -4.009 3.270 -0.014
H -5.578 2.441 -0.082
H -4.499 2.175 1.303
H -2.237 2.457 1.183
H 0.083 1.719 1.454
H 1.944 0.420 0.703
H 0.916 -1.197 2.248
H 0.689 -2.348 0.921
H 3.249 -1.409 1.643
H 4.097 0.183 -2.680
H 3.431 -2.905 -0.191
H -0.545 -1.415 -1.384
H -2.893 -0.669 -1.670

Bonds of each atom but hydrogen, with their lengths:
C1: O2 1.414, H17 1.092, H18 1.083, H19 1.091
O2: C1 1.414, C3 1.359
C3: O2 1.359, C4 1.390, C16 1.398
C4: C3 1.390, C5 1.396, H20 1.078
C5: C4 1.396, C6 1.386, H21 1.082
C6: C5 1.386, C7 1.500, C15 1.397
C7: C6 1.500, C8 1.523, O10 1.438, H22 1.092
C8: C7 1.523, O9 1.422, H23 1.093, H24 1.089
O9: C8 1.422, H25 0.966
O10: C7 1.438, P11 1.586
P11: O10 1.586, O12 1.463, O13 1.571, O14 1.568
O12: P11 1.463
O13: P11 1.571, H26 0.961
O14: P11 1.568, H27 0.969
C15: C6 1.397, C16 1.382, H28 1.081
C16: C3 1.398, C15 1.382, H29 1.080

Double bond: P11=O12
Aromatic bonds: C3:C4, C3:C16, C4:C5, C5:C6, C6:C15, C15:C16

SMILES: COc1ccc([C@@H](CO)OP(=O)(O)O)cc1

---

19
C7H10OS
C -2.509 -2.586 -0.005
C -2.167 -1.506 -0.414
C -1.736 -0.185 -0.871
C -1.143 0.627 0.262
C -0.120 1.690 -0.021
C 0.276 0.442 0.715
S 1.361 -0.720 -0.115
C 2.882 0.015 0.494
O 1.310 -0.408 -1.567
H -2.812 -3.543 0.342
H -1.003 -0.298 -1.670
H -2.592 0.352 -1.282
H -1.835 0.827 1.068
H -0.154 2.619 0.527
H 0.234 1.747 -1.042
H 0.473 0.486 1.779
H 3.699 -0.531 0.028
H 2.904 1.060 0.195
H 2.932 -0.090 1.577

Bonds of each atom but hydrogen, with their lengths:
C1: C2 1.204, H10 1.062
C2: C1 1.204, C3 1.463
C3: C2 1.463, C4 1.515, H11 1.090, H12 1.091
C4: C3 1.515, C5 1.502, C6 1.501, H13 1.081
C5: C4 1.502, C6 1.502, H14 1.079, H15 1.082
C6: C4 1.501, C5 1.502, S7 1.793, H16 1.083
S7: C6 1.793, C8 1.796, O9 1.486
C8: S7 1.796, H17 1.088, H18 1.087, H19 1.089
O9: S7 1.486

Double bond: S7=O9
Triple bond: C1#C2

SMILES: C#CC[C@@H]1C[C@@H]1[S@](C)=O

---

24
C8H14O2
C -0.633 -0.462 3.454
C -0.069 -0.100 2.288
C 1.416 -0.255 2.114
C -0.930 0.434 1.238
C -0.658 0.809 -0.025
O -1.716 1.280 -0.760
C 0.639 0.773 -0.779
C 0.798 -0.470 -1.667
C -0.395 -0.738 -2.559
O -0.693 0.467 -3.274
H -1.697 -0.357 3.617
H -0.040 -0.870 4.259
H 1.661 -0.887 1.260
H 1.898 0.711 1.960
H 1.846 -0.707 3.004
H -1.973 0.537 1.517
H -1.445 1.335 -1.686
H 0.680 1.664 -1.408
H 1.484 0.831 -0.102
H 0.947 -1.351 -1.040
H 1.690 -0.346 -2.284
H -0.167 -1.543 -3.259
H -1.256 -1.032 -1.955
H -1.385 0.279 -3.911

Bonds of each atom but hydrogen, with their lengths:
C1: C2 1.345, H11 1.082, H12 1.080
C2: C1 1.345, C3 1.503, C4 1.459
C3: C2 1.503, H13 1.090, H14 1.091, H15 1.087
C4: C2 1.459, C5 1.345, H16 1.085
C5: C4 1.345, O6 1.372, C7 1.501
O6: C5 1.372, H17 0.966
C7: C5 1.501, C8 1.536, H18 1.091, H19 1.084
C8: C7 1.536, C9 1.514, H20 1.092, H21 1.092
C9: C8 1.514, O10 1.432, H22 1.091, H23 1.092
O10: C9 1.432, H24 0.959

Double bonds: C1=C2, C4=C5

SMILES: C=C(C)/C=C(/O)CCCO

---

26
C9H14O3
C 0.220 2.488 4.148
C 0.603 1.756 2.900
O 1.721 1.575 2.504
O -0.508 1.291 2.264
C -0.304 0.554 1.113
C -1.352 0.093 0.440
C -1.242 -0.721 -0.790
C -1.230 -2.229 -0.712
C 0.005 -1.488 -1.136
C 0.475 -1.540 -2.566
C 1.338 -0.342 -2.929
O 0.631 0.886 -2.856
H -0.650 3.115 3.971
H 1.061 3.080 4.488
H -0.042 1.759 4.913
H 0.731 0.402 0.849
H -2.346 0.324 0.806
H -1.783 -0.322 -1.642
H -1.237 -2.667 0.275
H -1.772 -2.776 -1.470
H 0.800 -1.461 -0.400
H 1.054 -2.452 -2.731
H -0.388 -1.576 -3.235
H 2.221 -0.314 -2.282
H 1.683 -0.421 -3.958
H 0.309 0.986 -1.957

Bonds of each atom but hydrogen, with their lengths:
C1: C2 1.497, H13 1.087, H14 1.083, H15 1.089
C2: C1 1.497, O3 1.200, O4 1.362
O3: C2 1.200
O4: C2 1.362, C5 1.382
C5: O4 1.382, C6 1.328, H16 1.079
C6: C5 1.328, C7 1.479, H17 1.084
C7: C6 1.479, C8 1.510, C9 1.504, H18 1.085
C8: C7 1.510, C9 1.501, H19 1.080, H20 1.081
C9: C7 1.504, C8 1.501, C10 1.506, H21 1.084
C10: C9 1.506, C11 1.520, H22 1.093, H23 1.093
C11: C10 1.520, O12 1.419, H24 1.095, H25 1.088
O12: C11 1.419, H26 0.960

Double bonds: C2=O3, C5=C6

SMILES: CC(=O)O/C=C/[C@@H]1C[C@H]1CCO

---

21
C8H11NO
C 2.511 -1.462 2.193
C 1.260 -1.399 1.748
C 0.683 -0.309 0.885
C 1.654 0.760 0.634
N 2.415 1.599 0.398
C 0.170 -0.878 -0.449
C -0.508 0.158 -1.329
C -1.818 0.669 -0.766
C -2.488 1.779 -1.530
O -2.303 0.200 0.242
H 3.233 -0.689 1.968
H 2.837 -2.292 2.802
H 0.554 -2.185 1.992
H -0.166 0.137 1.405
H -0.537 -1.673 -0.212
H 1.009 -1.325 -0.982
H 0.149 1.011 -1.518
H -0.727 -0.267 -2.312
H -2.638 1.484 -2.568
H -3.441 2.022 -1.070
H -1.845 2.659 -1.535

Bonds of each atom but hydrogen, with their lengths:
C1: C2 1.329, H11 1.081, H12 1.080
C2: C1 1.329, C3 1.505, H13 1.084
C3: C2 1.505, C4 1.466, C6 1.538, H14 1.091
C4: C3 1.466, N5 1.157
N5: C4 1.157
C6: C3 1.538, C7 1.519, H15 1.090, H16 1.090
C7: C6 1.519, C8 1.515, H17 1.093, H18 1.093
C8: C7 1.515, C9 1.505, O10 1.213
C9: C8 1.505, H19 1.089, H20 1.086, H21 1.090
O10: C8 1.213

Double bonds: C1=C2, C8=O10
Triple bond: C4#N5

SMILES: C=C[C@@H](C#N)CCC(C)=O